Conformers, computed (isolated molecules, atoms numbered as in the SMILES, hydrogens last, from a machine-learned potential, ±0.1 kcal/mol):

CO[C@@H]1CC[C@@H](C[C@@H](N)Cc2c(Cl)cccc2SC)[C@H]2C[C@@H]2C1

| conformer | shape | relative energy (kcal/mol) |
| --- | --- | --- |
| 1 | C1-O2-C3-C4 -81°; C5-C6-C7-C8 -166°; C6-C7-C8-N9 69°; C7-C8-N9-H36 175°; C7-C8-C10-C11 177° | 0.00 |
| 2 | C1-O2-C3-C4 -168°; C5-C6-C7-C8 -147°; C6-C7-C8-N9 172°; C7-C8-N9-H36 67°; C7-C8-C10-C11 176° | 0.36 |
| 3 | C1-O2-C3-C4 61°; C5-C6-C7-C8 -164°; C6-C7-C8-N9 71°; C7-C8-N9-H36 68°; C7-C8-C10-C11 67° | 0.95 |
| 4 | C1-O2-C3-C4 -81°; C5-C6-C7-C8 -74°; C6-C7-C8-N9 65°; C7-C8-N9-H36 -178°; C7-C8-C10-C11 -177° | 1.15 |
| 5 | C1-O2-C3-C4 -167°; C5-C6-C7-C8 -56°; C6-C7-C8-N9 179°; C7-C8-N9-H36 -175°; C7-C8-C10-C11 -173° | 2.00 |

COC(=O)[C@@]1(S)CC[C@H](COc2ccc(NO)cc2C(F)F)SC1

| conformer | shape | relative energy (kcal/mol) |
| --- | --- | --- |
| 1 | C1-O2-C3-O4 -2°; O2-C3-C5-S6 -59°; C3-C5-S6-H28 -153°; C8-C9-C10-O11 63°; C9-C10-O11-C12 72°; C3 on C5 equatorial; S6 on C5 axial; C10 on C9 equatorial | 0.00 |
| 2 | C1-O2-C3-O4 -2°; O2-C3-C5-S6 -61°; C3-C5-S6-H28 -152°; C8-C9-C10-O11 177°; C9-C10-O11-C12 176°; C3 on C5 equatorial; S6 on C5 axial; C10 on C9 equatorial | 0.54 |
| 3 | C1-O2-C3-O4 3°; O2-C3-C5-S6 72°; C3-C5-S6-H28 -61°; C8-C9-C10-O11 65°; C9-C10-O11-C12 -171°; C3 on C5 equatorial; S6 on C5 axial; C10 on C9 equatorial | 0.88 |
| 4 | C1-O2-C3-O4 3°; O2-C3-C5-S6 71°; C3-C5-S6-H28 -61°; C8-C9-C10-O11 -59°; C9-C10-O11-C12 -178°; C3 on C5 equatorial; S6 on C5 axial; C10 on C9 equatorial | 1.28 |
| 5 | C1-O2-C3-O4 -3°; O2-C3-C5-S6 -87°; C3-C5-S6-H28 -73°; C8-C9-C10-O11 -59°; C9-C10-O11-C12 177° | 2.03 |